## Electron affinities of radicals (calculated, isolated molecules, 298.15 K, ±2 kJ/mol)

radical	anion	electron affinity (kJ/mol)
C=CCC(C)[CH]C(C)=O	C=CCC(C)[CH-]C(C)=O	178
[CH2]C(=O)CC(C)CC=C	C=CCC(C)CC([CH2-])=O	187